Interaction energies, calculated (gas phase, molecules kept rigid in the shapes that they have in contact, zero with the same shapes far apart, from a machine-learned potential, ±0.1 kcal/mol)

CC=O and CSC, C···S

distance (Å)	interaction energy (kcal/mol)
2.87	-2.7
3.07	-4.7
3.27	-5.1
3.47	-4.9
3.67	-4.3
3.97	-3.3
4.27	-2.5
4.77	-1.6
5.27	-1.0
6.27	-0.4
7.27	-0.2
9.27	-0.1

FCC#C[SiH3] and ClC(Cl)Cl, Si···Cl

distance (Å)	interaction energy (kcal/mol)
3.32	-3.2
3.52	-4.9
3.72	-5.3
3.92	-5.0
4.12	-4.5
4.42	-3.6
4.72	-2.8
5.22	-1.9
5.72	-1.2
6.72	-0.6
7.72	-0.3
9.72	-0.1

C=C([SiH3])[C@@H]1CO1 and c1ccncc1, Si···C

distance (Å)	interaction energy (kcal/mol)
3.32	-2.9
3.52	-4.0
3.72	-4.3
3.92	-4.1
4.12	-3.7
4.42	-3.1
4.72	-2.4
5.22	-1.5
5.72	-1.0
6.72	-0.4
7.72	-0.2
9.72	-0.1

C[S@@](=O)CCO and c1ccccc1, S···C

distance (Å)	interaction energy (kcal/mol)
3.73	-3.0
3.93	-4.8
4.13	-5.3
4.33	-5.0
4.53	-4.5
4.83	-3.6
5.13	-2.7
5.63	-1.7
6.13	-1.1
7.13	-0.5
8.13	-0.2
10.13	-0.1

ClC1CCC1 and c1ccccc1, Cl···C

distance (Å)	interaction energy (kcal/mol)
3.46	-2.3
3.66	-3.6
3.86	-3.9
4.06	-3.7
4.26	-3.3
4.56	-2.6
4.86	-2.0
5.36	-1.3
5.86	-0.8
6.86	-0.4
7.86	-0.2
9.86	-0.1

FC(F)(F)CCl and NC=O, Cl···C

distance (Å)	interaction energy (kcal/mol)
3.25	-2.8
3.45	-5.1
3.65	-5.7
3.85	-5.4
4.05	-4.8
4.35	-3.7
4.65	-2.9
5.15	-1.8
5.65	-1.2
6.65	-0.6
7.65	-0.3
9.65	-0.1